## Tree of single atoms of O and P, P6O6, calculated

Start (Å):
P (-0.04, 0.05, 0.07); O (0.15, 1.83, -0.01); O (-0.03, 3.66, -0.02); O (-0.09, 5.49, 0.07); O (-0.01, 7.13, -0.02); O (0.11, 9.09, 0.01); P (-3.92, 3.96, -0.07); P (-1.92, 3.21, 0.06); P (1.95, 3.18, 0.02); O (3.90, 3.92, -0.15); P (-2.48, 7.08, 0.03); P (2.64, 7.04, -0.06)

Relaxed: P6O6
Energy released: 3248 kJ/mol, ±2%